**Computed conformers of N#C[C@H]1CSC[C@H]1[C@H](CN)O[C@@H](N)CCO (gas phase, atoms numbered as in the SMILES, hydrogens last, from a machine-learned potential, ±0.004 eV)**

conformer,shape,energy above the lowest (eV)
1,C6-C7-C8-C9 -59°; C7-C8-C9-N10 -174°; C8-C9-N10-H26 -63°; C7-C8-O11-C12 -138°; C8-O11-C12-N13 84°; hydrogen bond O16-H···N13 2.04 Å,0.000
2,C6-C7-C8-C9 -60°; C7-C8-C9-N10 -60°; C8-C9-N10-H26 -50°; C7-C8-O11-C12 -151°; C8-O11-C12-N13 82°,0.053
3,C6-C7-C8-C9 -59°; C7-C8-C9-N10 -174°; C8-C9-N10-H26 55°; C7-C8-O11-C12 -138°; C8-O11-C12-N13 83°,0.109
4,C6-C7-C8-C9 -57°; C7-C8-C9-N10 -55°; C8-C9-N10-H26 -177°; C7-C8-O11-C12 -147°; C8-O11-C12-N13 88°,0.129
5,C6-C7-C8-C9 -62°; C7-C8-C9-N10 78°; C8-C9-N10-H26 -171°; C7-C8-O11-C12 -150°; C8-O11-C12-N13 82°,0.179